A distorted molecule, calculated positions (Å), displacements from the relaxed shape (Å), forces (eV/Å, ±0.009) and work on the way back, half of force times distance (eV). Atoms in the order of the SMILES, hydrogens last

C[Si](C)(C)[C@@H]1O[C@H]1S(C)(=O)=O

{"atoms": ["C", "Si", "C", "C", "C", "O", "C", "S", "C", "O", "O", "H", "H", "H", "H", "H", "H", "H", "H", "H", "H", "H", "H", "H", "H"],
 "positions": [[-0.34, -1.89, 1.49], [-1.15, -1.2, -0.07], [-1.09, -2.47, -1.41], [-2.9, -0.47, 0.25], [-0.12, 0.24, -0.57], [1.43, -0.05, -0.58], [0.89, 0.82, 0.22], [1.26, 2.53, -0.07], [3.08, 2.58, 0.04], [0.83, 3.31, 1.08], [0.99, 2.88, -1.37], [-0.92, -2.86, 1.65], [0.7, -2.17, 1.32], [-0.47, -1.26, 2.33], [-0.18, -2.72, -1.72], [-1.64, -2.05, -2.35], [-1.76, -3.33, -1.22], [-3.27, -0.01, -0.66], [-3.49, -1.36, 0.63], [-2.77, 0.26, 1.03], [-0.36, 0.9, -1.46], [1.04, 0.65, 1.33], [3.44, 3.61, -0.19], [3.39, 2.19, 0.98], [3.39, 1.86, -0.69]],
 "displacements": [[0.03, 0.03, 0.02], [-0.01, 0.0, -0.01], [0.07, -0.03, 0.03], [-0.05, 0.06, -0.02], [-0.05, -0.01, 0.06], [0.06, -0.03, 0.12], [-0.01, -0.07, -0.05], [-0.07, -0.05, -0.03], [-0.01, 0.04, 0.02], [-0.01, -0.02, -0.01], [0.05, -0.05, 0.0], [-0.04, -0.02, -0.1], [0.02, -0.02, 0.01], [-0.02, -0.02, 0.01], [-0.03, 0.06, -0.05], [-0.05, -0.03, 0.0], [-0.01, -0.01, -0.05], [0.01, 0.07, -0.04], [0.03, -0.03, 0.04], [0.06, 0.03, -0.02], [0.03, 0.02, -0.01], [0.04, 0.05, 0.02], [0.02, 0.06, 0.0], [-0.02, -0.04, -0.03], [-0.05, 0.0, 0.06]],
 "forces": [[-0.95, -1.9, -1.53], [-0.36, 0.24, 0.84], [-5.74, 1.57, -0.85], [1.12, -2.19, 0.33], [-0.4, -0.02, -2.63], [0.14, -2.05, -2.73], [0.64, 2.84, 5.45], [3.61, 1.07, 5.96], [-1.06, 0.15, -0.43], [-0.6, -0.91, -1.17], [-1.89, 1.19, -4.81], [0.71, 0.99, 0.2], [-0.27, 0.24, 0.11], [0.0, 0.61, 1.04], [3.91, -1.35, -1.07], [0.99, -0.25, 1.35], [0.66, -0.01, 0.32], [-0.42, -0.1, -0.07], [0.21, 1.38, -0.6], [-0.23, 0.28, 0.31], [0.2, -0.88, 0.82], [-0.5, 0.13, -1.08], [-0.51, -0.98, 0.26], [0.18, 0.18, 0.81], [0.57, -0.23, -0.83]],
 "work": [[0.06], [0.0], [0.24], [0.1], [0.07], [0.13], [0.24], [0.24], [0.0], [-0.02], [0.08], [0.03], [0.0], [0.0], [0.07], [0.02], [0.01], [0.0], [0.03], [0.01], [0.01], [0.02], [0.03], [0.02], [0.04]]}

Sum of the work: 1.43 eV. Energy above the relaxed shape: 1.43 eV